Computed bond dissociation enthalpies (isolated molecules, 298.15 K, some bonds left out, ±0.02 eV)

**COP(=O)(CS(C)=O)OC**

bond: radicals formed; bond dissociation enthalpy (eV)
C-O: methyl radical ([CH3]) + COP([O])(=O)CS(C)=O; 3.891
O-P: methoxy radical (C[O]) + CO[P](=O)CS(C)=O; 4.758
C-P: CO[P](=O)OC + [CH2]S(C)=O; 3.983
C-S: [CH2]P(=O)(OC)OC + C[S]=O; 2.369
C-S: COP(=O)(C[S]=O)OC + methyl radical ([CH3]); 2.429
C-H: [CH2]OP(=O)(CS(C)=O)OC + hydrogen atom ([H]); 4.342
C-H: COP(=O)([CH]S(C)=O)OC + hydrogen atom ([H]); 4.284
C-H: [CH2]S(=O)CP(=O)(OC)OC + hydrogen atom ([H]); 4.451

**c1ccc(CC2=NNCC2)cc1**

C-C: phenyl radical ([c]1ccccc1) + [CH2]C1=NNCC1; 3.761
C-C: benzyl radical ([CH2]c1ccccc1) + [C]1=NNCC1; 4.038
C-H: [c]1ccc(CC2=NNCC2)cc1 + hydrogen atom ([H]); 4.894
C-H: [c]1cccc(CC2=NNCC2)c1 + hydrogen atom ([H]); 4.877
C-H: [c]1ccccc1CC1=NNCC1 + hydrogen atom ([H]); 4.880
C-H: [CH](C1=NNCC1)c1ccccc1 + hydrogen atom ([H]); 3.401
N-H: c1ccc(CC2=N[N]CC2)cc1 + hydrogen atom ([H]); 3.730
C-H: [CH]1CC(Cc2ccccc2)=NN1 + hydrogen atom ([H]); 3.904
C-H: [CH]1CNN=C1Cc1ccccc1 + hydrogen atom ([H]); 3.594

**Cc1nccn1C=O**

C-C: methyl radical ([CH3]) + O=Cn1[c]ncc1; 4.772
C-N: CC1=NC=C[N]1 + formyl radical ([CH]=O); 3.510
C-H: [CH2]c1nccn1C=O + hydrogen atom ([H]); 3.890
C-H: Cc1n[c]cn1C=O + hydrogen atom ([H]); 5.124
C-H: Cc1nc[c]n1C=O + hydrogen atom ([H]); 5.229
C-H: Cc1nccn1[C]=O + hydrogen atom ([H]); 4.128

**CC1CC(C(C)(C)C)CO1**

C-C: methyl radical ([CH3]) + CC(C)(C)C1C[CH]OC1; 3.756
C-C: CC1C[CH]CO1 + tert-butyl radical (C[C](C)C); 3.622
C-C: C[C](C)C1COC(C)C1 + methyl radical ([CH3]); 3.750
C-H: [CH2]C1CC(C(C)(C)C)CO1 + hydrogen atom ([H]); 4.463
C-H: C[C]1CC(C(C)(C)C)CO1 + hydrogen atom ([H]); 4.038
C-H: CC1[CH]C(C(C)(C)C)CO1 + hydrogen atom ([H]); 4.240
C-H: CC1C[C](C(C)(C)C)CO1 + hydrogen atom ([H]); 4.157
C-H: [CH2]C(C)(C)C1COC(C)C1 + hydrogen atom ([H]); 4.395
C-H: CC1CC(C(C)(C)C)[CH]O1 + hydrogen atom ([H]); 4.036

**CC(C)(C)c1coc([N+](=O)[O-])n1**

C-C: methyl radical ([CH3]) + C[C](C)c1coc([N+](=O)[O-])n1; 3.366
C-C: tert-butyl radical (C[C](C)C) + O=[N+]([O-])c1n[c]co1; 4.804
C-H: [CH2]C(C)(C)c1coc([N+](=O)[O-])n1 + hydrogen atom ([H]); 4.463
C-H: CC(C)(C)c1[c]oc([N+](=O)[O-])n1 + hydrogen atom ([H]); 5.282
C-N: CC(C)(C)c1co[c]n1 + O=[N+][O-]; 2.983

**(4-chlorophenyl)oxirane (Clc1ccc(C2CO2)cc1)**

C-Cl: chlorine atom ([Cl]) + [c]1ccc(C2CO2)cc1; 4.212
C-C: Clc1cc[c]cc1 + [CH]1CO1; 4.783
C-H: Clc1[c]cc(C2CO2)cc1 + hydrogen atom ([H]); 4.963
C-H: Clc1c[c]c(C2CO2)cc1 + hydrogen atom ([H]); 4.905
C-H: Clc1ccc([C]2CO2)cc1 + hydrogen atom ([H]); 4.204
C-H: Clc1ccc(C2[CH]O2)cc1 + hydrogen atom ([H]); 4.494

**CCOC1CC1Cl**

C-C: methyl radical ([CH3]) + [CH2]OC1CC1Cl; 3.837
C-O: CC[O] + ClC1[CH]C1; 4.073
C-Cl: CCOC1[CH]C1 + chlorine atom ([Cl]); 3.985
C-H: [CH2]COC1CC1Cl + hydrogen atom ([H]); 4.449
C-H: C[CH]OC1CC1Cl + hydrogen atom ([H]); 4.160
C-H: CCO[C]1CC1Cl + hydrogen atom ([H]); 4.445
C-H: CCOC1[CH]C1Cl + hydrogen atom ([H]); 4.724
C-H: CCOC1C[C]1Cl + hydrogen atom ([H]); 4.589

**CCCC(O)CC(=O)O**

C-C: methyl radical ([CH3]) + [CH2]CC(O)CC(=O)O; 3.885
C-C: ethyl radical ([CH2]C) + [CH2]C(O)CC(=O)O; 3.902
C-C: [CH2]CC + O=C(O)C[CH]O; 3.764
C-O: CCC[CH]CC(=O)O + hydroxyl radical ([OH]); 4.251
C-C: CCC[CH]O + [CH2]C(=O)O; 3.718
C-C: [CH2]C(O)CCC + O=[C]O; 4.157
C-O: CCCC(O)C[C]=O + hydroxyl radical ([OH]); 4.788
C-H: [CH2]CCC(O)CC(=O)O + hydrogen atom ([H]); 4.453
C-H: C[CH]CC(O)CC(=O)O + hydrogen atom ([H]); 4.290
C-H: CC[CH]C(O)CC(=O)O + hydrogen atom ([H]); 4.376
C-H: CCC[C](O)CC(=O)O + hydrogen atom ([H]); 4.086
O-H: CCCC([O])CC(=O)O + hydrogen atom ([H]); 4.748
C-H: CCCC(O)[CH]C(=O)O + hydrogen atom ([H]); 4.194
O-H: CCCC(O)CC([O])=O + hydrogen atom ([H]); 4.823